# Calculated reaction enthalpies from bond strengths (isolated molecules, 298.15 K, bond dissociation enthalpies in kcal/mol, from a machine-learned potential, ±0.5 kcal/mol)

CN(C)CC(O)CF + OO → CN(C)CC(O)(O)CF + O; broken C-H in CN(C)CC(O)CF 93.4, O-O in OO 50.1; formed C-O in CN(C)CC(O)(O)CF 98.9, H-O in O 118.6; ΔH 143.5 - 217.5 = -74.0 kcal/mol

CC(S)CCCN + OO → NCCCO + CC(O)S; broken C-C in CC(S)CCCN 83.2, O-O in OO 50.1; formed C-O in NCCCO 97.0, C-O in CC(O)S 91.3; ΔH 133.3 - 188.3 = -55.0 kcal/mol